# Calculated isomers (isolated molecules, 298.15 K)

## C8H14N4O3 (±0.2 kcal/mol)

| isomer | relative enthalpy (kcal/mol) |
| --- | --- |
| N[C@H]1N[C@@H]1/N=N/[C@H]1OCCC[C@H]1C(=O)O | 0.0 |
| N[C@H]1N[C@H]1/N=N/[C@H]1OCCC[C@H]1C(=O)O | 0.7 |
| N[C@H]1N[C@@H]1/N=N/[C@@H]1OCCC[C@H]1C(=O)O | 0.9 |

## C13H15NO2 (±0.7 kcal/mol)

| isomer | relative enthalpy (kcal/mol) |
| --- | --- |
| CC(=O)O[C@H](CC#N)Cc1ccc(C)cc1 | 0.0 |
| CC(=O)O[C@H](CCC#N)c1ccc(C)cc1 | 1.2 |
| C=C(CO/C=C\C(N)=O)c1ccc(C)cc1 | 26.2 |
| C=C(CO/C=C\c1ccc(C)cc1)C(N)=O | 26.6 |
| COc1ccc([C@H](N)Cc2ccco2)cc1 | 34.0 |
| COc1ccc(C[C@H](N)c2ccco2)cc1 | 34.3 |
| CC#C[C@H](Cc1ccc(N)cc1)OC(C)=O | 35.3 |
| C#CCC[C@H](OC(C)=O)c1ccc(N)cc1 | 36.4 |
| C=C(CO/C=C/C(C)=O)c1ccc(N)cc1 | 38.5 |
| C=CC[C@](O)(C#N)Cc1ccc(OC)cc1 | 39.6 |
| N#C[C@](O)(COc1ccccc1)C1CCC1 | 44.7 |
| CC(C)(C)C#CCc1ccc([N+](=O)[O-])cc1 | 101.6 |

## C14H16 (±0.2 kcal/mol)

| isomer | relative enthalpy (kcal/mol) |
| --- | --- |
| C#CC/C=C/c1cccc(C(C)C)c1 | 0.0 |
| C#CC/C=C\c1cccc(C(C)C)c1 | 1.2 |

## C9H7F2NO2 (±0.2 kcal/mol)

| isomer | relative enthalpy (kcal/mol) |
| --- | --- |
| O=C(Cc1ccc(F)cc1)O/N=C\F | 0.0 |
| O=C(Cc1ccc(F)cc1)O/N=C/F | 1.5 |

## C13H24FN3 (±0.3 kcal/mol)

| isomer | relative enthalpy (kcal/mol) |
| --- | --- |
| N[C@]1(F)CCNC[C@H]1C[C@H]1CN[C@@H]2CC[C@@H]2C1 | 0.0 |
| N[C@]1(F)CCNC[C@H]1C[C@H]1CN[C@H]2CC[C@H]2C1 | 2.2 |
| N[C@]1(F)CCNC[C@H]1C[C@H]1CN[C@@H]2CC[C@H]2C1 | 8.2 |
| N[C@]1(F)CCNC[C@@H]1C[C@H]1CN[C@H]2CC[C@@H]2C1 | 13.7 |

## C5H8O2 (±0.17 kcal/mol)

| isomer | relative enthalpy (kcal/mol) |
| --- | --- |
| O=C/C=C/CCO | 0.0 |
| O=C/C=C\CCO | 1.7 |